Conformers, calculated (gas phase, atoms numbered as in the SMILES, hydrogens last, ±0.004 eV)

**N#Cc1ccc(C[C@@H](CC=O)C2CC2)cc1**

{"conformer": "1", "shape": "C5-C6-C7-C8 -76°; C6-C7-C8-C9 166°; C7-C8-C9-C10 -72°; C8-C9-C10-O11 -5°; C7-C8-C12-C13 86°", "relative_energy_ev": 0.000}
{"conformer": "2", "shape": "C5-C6-C7-C8 96°; C6-C7-C8-C9 -56°; C7-C8-C9-C10 -65°; C8-C9-C10-O11 -3°; C7-C8-C12-C13 77°", "relative_energy_ev": 0.015}
{"conformer": "3", "shape": "C5-C6-C7-C8 -104°; C6-C7-C8-C9 55°; C7-C8-C9-C10 61°; C8-C9-C10-O11 -2°; C7-C8-C12-C13 83°", "relative_energy_ev": 0.024}
{"conformer": "4", "shape": "C5-C6-C7-C8 99°; C6-C7-C8-C9 171°; C7-C8-C9-C10 64°; C8-C9-C10-O11 -1°; C7-C8-C12-C13 158°", "relative_energy_ev": 0.052}
{"conformer": "5", "shape": "C5-C6-C7-C8 -79°; C6-C7-C8-C9 172°; C7-C8-C9-C10 -68°; C8-C9-C10-O11 114°; C7-C8-C12-C13 87°", "relative_energy_ev": 0.065}

**N#Cc1ccc(C[C@@H](CC=O)c2ccco2)cc1**

{"conformer": "1", "shape": "C5-C6-C7-C8 89°; C6-C7-C8-C9 174°; C7-C8-C9-C10 -72°; C8-C9-C10-O11 -5°; C7-C8-C12-C13 114°", "relative_energy_ev": 0.000}
{"conformer": "2", "shape": "C5-C6-C7-C8 -78°; C6-C7-C8-C9 -57°; C7-C8-C9-C10 -66°; C8-C9-C10-O11 -4°; C7-C8-C12-C13 -117°", "relative_energy_ev": 0.012}
{"conformer": "3", "shape": "C5-C6-C7-C8 96°; C6-C7-C8-C9 -63°; C7-C8-C9-C10 -66°; C8-C9-C10-O11 112°; C7-C8-C12-C13 -114°", "relative_energy_ev": 0.044}
{"conformer": "4", "shape": "C5-C6-C7-C8 97°; C6-C7-C8-C9 -61°; C7-C8-C9-C10 -67°; C8-C9-C10-O11 -4°; C7-C8-C12-C13 84°", "relative_energy_ev": 0.060}
{"conformer": "5", "shape": "C5-C6-C7-C8 69°; C6-C7-C8-C9 64°; C7-C8-C9-C10 -163°; C8-C9-C10-O11 11°; C7-C8-C12-C13 125°", "relative_energy_ev": 0.079}